Computed bond strengths (gas phase, 298.15 K, some bonds left out, machine-learned potential, ±0.5 kcal/mol)

**COC(=O)c1cccc(C=CCC#N)c1**

bond	radicals formed	bond dissociation enthalpy (kcal/mol)
C-H	COC(=O)c1cccc(C=C[CH]C#N)c1 + [H]	77.8
C-O	[CH3] + N#CCC=Cc1cccc(C([O])=O)c1	87.9
C-C	[CH]=Cc1cccc(C(=O)OC)c1 + [CH2]C#N	94.1
C-H	[CH2]OC(=O)c1cccc(C=CCC#N)c1 + [H]	99.2
C-O	C[O] + N#CCC=Cc1cccc([C]=O)c1	100.9
C-C	[CH2]C=Cc1cccc(C(=O)OC)c1 + [C]#N	101.4
C-H	COC(=O)c1cccc([C]=CCC#N)c1 + [H]	105.7
C-C	CO[C]=O + N#CCC=Cc1c[c]ccc1	107.9
C-H	COC(=O)c1cccc(C=[C]CC#N)c1 + [H]	110.4
C-H	COC(=O)c1[c]c(C=CCC#N)ccc1 + [H]	113.0
C-H	COC(=O)c1c[c]cc(C=CCC#N)c1 + [H]	113.1
C-H	COC(=O)c1cc[c]c(C=CCC#N)c1 + [H]	113.4
C-H	COC(=O)c1[c]ccc(C=CCC#N)c1 + [H]	114.1
C-C	COC(=O)c1c[c]ccc1 + [CH]=CCC#N	118.1

**CCC1CCCC(C(C)=O)N1**

bond	radicals formed	bond dissociation enthalpy (kcal/mol)
C-C	CCC1CCC[CH]N1 + C[C]=O	76.4
C-C	[CH2]C + CC(=O)C1CCC[CH]N1	82.5
C-C	CCC1CCCC([C]=O)N1 + [CH3]	84.9
C-C	[CH3] + [CH2]C1CCCC(C(C)=O)N1	90.1
C-H	CC[C]1CCCC(C(C)=O)N1 + [H]	91.2
N-H	CCC1CCCC(C(C)=O)[N]1 + [H]	95.8
C-H	[CH2]C(=O)C1CCCC(CC)N1 + [H]	96.1
C-H	CCC1C[CH]CC(C(C)=O)N1 + [H]	98.9
C-H	C[CH]C1CCCC(C(C)=O)N1 + [H]	99.2
C-H	CCC1CC[CH]C(C(C)=O)N1 + [H]	100.2
C-H	CCC1[CH]CCC(C(C)=O)N1 + [H]	100.6
C-H	[CH2]CC1CCCC(C(C)=O)N1 + [H]	101.1

**O=Cc1cocc1Cc1ccccc1**

bond	radicals formed	bond dissociation enthalpy (kcal/mol)
C-H	O=Cc1cocc1[CH]c1ccccc1 + [H]	83.1
C-H	O=[C]c1cocc1Cc1ccccc1 + [H]	90.3
C-C	[CH2]c1cocc1C=O + [c]1ccccc1	92.3
C-C	O=Cc1[c]coc1 + [CH2]c1ccccc1	100.6
C-C	[CH]=O + [c]1cocc1Cc1ccccc1	106.8
C-H	O=Cc1cocc1Cc1c[c]ccc1 + [H]	112.6
C-H	O=Cc1cocc1Cc1[c]cccc1 + [H]	112.8
C-H	O=Cc1cocc1Cc1cc[c]cc1 + [H]	112.9
C-H	O=Cc1[c]occ1Cc1ccccc1 + [H]	119.1
C-H	O=Cc1co[c]c1Cc1ccccc1 + [H]	120.9

**NC(=O)c1cc(N)ccn1**

bond	radicals formed	bond dissociation enthalpy (kcal/mol)
N-H	[NH]c1ccnc(C(N)=O)c1 + [H]	97.0
C-C	N[C]=O + Nc1c[c]ncc1	100.8
C-N	[NH2] + Nc1ccnc([C]=O)c1	105.3
C-N	NC(=O)c1c[c]ccn1 + [NH2]	107.1
C-H	NC(=O)c1cc(N)c[c]n1 + [H]	108.1
C-H	NC(=O)c1cc(N)[c]cn1 + [H]	114.4
N-H	[NH]C(=O)c1cc(N)ccn1 + [H]	116.1
C-H	NC(=O)c1[c]c(N)ccn1 + [H]	116.1

**CN(C)CNC(=O)NCC#N**

bond	radicals formed	bond dissociation enthalpy (kcal/mol)
C-N	C[N]C + [CH2]NC(=O)NCC#N	79.2
C-N	[CH3] + C[N]CNC(=O)NCC#N	81.9
C-N	CN(C)CNC([NH])=O + [CH2]C#N	83.0
C-H	CN(C)CNC(=O)N[CH]C#N + [H]	87.0
C-N	[CH2]N(C)C + N#CCNC([NH])=O	89.5
C-H	CN(C)[CH]NC(=O)NCC#N + [H]	93.3
C-H	[CH2]N(C)CNC(=O)NCC#N + [H]	94.0
C-N	CN(C)CN[C]=O + N#CC[NH]	96.5
C-N	CN(C)C[NH] + N#CCN[C]=O	99.2
N-H	CN(C)CNC(=O)[N]CC#N + [H]	105.6
N-H	CN(C)C[N]C(=O)NCC#N + [H]	107.2
C-C	[CH2]NC(=O)NCN(C)C + [C]#N	111.6

**O=C(O)c1cc2ccc(CO)cc2o1**

bond	radicals formed	bond dissociation enthalpy (kcal/mol)
C-O	[CH2]c1ccc2cc(C(=O)O)oc2c1 + [OH]	80.2
C-H	O=C(O)c1cc2ccc([CH]O)cc2o1 + [H]	82.2
C-C	O=C(O)c1cc2cc[c]cc2o1 + [CH2]O	99.6
O-H	[O]Cc1ccc2cc(C(=O)O)oc2c1 + [H]	105.4
C-O	O=[C]c1cc2ccc(CO)cc2o1 + [OH]	108.7
O-H	[O]C(=O)c1cc2ccc(CO)cc2o1 + [H]	110.6
C-C	O=[C]O + OCc1ccc2c[c]oc2c1	111.8
C-H	O=C(O)c1cc2[c]cc(CO)cc2o1 + [H]	113.7
C-H	O=C(O)c1cc2c[c]c(CO)cc2o1 + [H]	114.2
C-H	O=C(O)c1cc2ccc(CO)[c]c2o1 + [H]	115.4
C-H	O=C(O)c1[c]c2ccc(CO)cc2o1 + [H]	121.0

**CC(C)N1CCC(CN)CC1=O**

bond	radicals formed	bond dissociation enthalpy (kcal/mol)
C-C	CC(C)N1CC[CH]CC1=O + [CH2]N	80.9
C-C	[CH3] + C[CH]N1CCC(CN)CC1=O	83.2
C-N	[CH2]C1CCN(C(C)C)C(=O)C1 + [NH2]	86.2
C-H	CC(C)N1[CH]CC(CN)CC1=O + [H]	90.4
C-N	C[CH]C + NCC1CC[N]C(=O)C1	91.3
C-H	CC(C)N1CCC([CH]N)CC1=O + [H]	92.3
C-H	CC(C)N1CCC(CN)[CH]C1=O + [H]	94.1
C-H	C[C](C)N1CCC(CN)CC1=O + [H]	96.3
C-H	CC(C)N1CC[C](CN)CC1=O + [H]	97.3
N-H	CC(C)N1CCC(C[NH])CC1=O + [H]	99.3
C-H	CC(C)N1C[CH]C(CN)CC1=O + [H]	99.6
C-H	[CH2]C(C)N1CCC(CN)CC1=O + [H]	101.6

**Sc1c[nH]c2cc(Br)ccc12**

bond	radicals formed	bond dissociation enthalpy (kcal/mol)
S-H	[S]c1c[nH]c2cc(Br)ccc12 + [H]	75.2
C-Br	Sc1c[nH]c2c[c]ccc12 + [Br]	82.4
N-H	SC1=C[N]c2cc(Br)ccc21 + [H]	86.9
C-S	[SH] + Brc1ccc2[c]c[nH]c2c1	95.5
C-H	Sc1c[nH]c2cc(Br)c[c]c12 + [H]	114.2
C-H	Sc1c[nH]c2cc(Br)[c]cc12 + [H]	114.4
C-H	Sc1c[nH]c2[c]c(Br)ccc12 + [H]	114.8
C-H	Sc1[c][nH]c2cc(Br)ccc12 + [H]	120.3